**Proton affinities, computed (isolated molecules, 298.15 K, ±2 kJ/mol)**

**CC(=O)Nc1cc(Br)ccn1**

ion formed: atom | proton affinity (kJ/mol)
CC(=O)Nc1cc(Br)cc[nH+]1: N | 947.0
CC(=[OH+])Nc1cc(Br)ccn1: O | 920.9

**CC(C)(C)CC(=O)NCCO**

CC(C)(C)CC(=[OH+])NCCO: O | 933.1

**CC(=O)c1nc2ccc(S(C)(=O)=O)cc2[nH]1**

CC(=O)c1[nH]c2cc(S(C)(=O)=O)ccc2[nH+]1: N | 899.8
CC(=O)c1nc2ccc(S(C)(=O)=[OH+])cc2[nH]1: O | 833.1
CC(=[OH+])c1nc2ccc(S(C)(=O)=O)cc2[nH]1: O | 830.1

**CC(=O)Nc1cc2ccc(C(F)(F)F)cc2o1**

CC(=[OH+])Nc1cc2ccc(C(F)(F)F)cc2o1: O | 861.7